**Bond dissociation enthalpies of CC(=O)Nc1cc(C(C)=O)on1, computed (isolated molecules, 298.15 K, machine-learned potential, ±0.02 eV)**

bond: radicals formed | bond dissociation enthalpy (eV)
- C-N: C[C]=O (acetyl radical) + CC(=O)c1cc([NH])no1 | 3.792
- C-C: CC(=O)Nc1cc([C]=O)on1 + [CH3] (methyl radical) | 3.834
- C-C: [CH3] (methyl radical) + CC(=O)c1cc(N[C]=O)no1 | 3.902
- C-H: [CH2]C(=O)c1cc(NC(C)=O)no1 + [H] (hydrogen atom) | 4.155
- C-H: [CH2]C(=O)Nc1cc(C(C)=O)on1 + [H] (hydrogen atom) | 4.255
- C-C: CC(=O)Nc1c[c]on1 + C[C]=O (acetyl radical) | 4.460
- N-H: CC(=O)[N]c1cc(C(C)=O)on1 + [H] (hydrogen atom) | 4.482
- C-N: CC([NH])=O + CC(=O)c1c[c]no1 | 5.035
- C-H: CC(=O)Nc1[c]c(C(C)=O)on1 + [H] (hydrogen atom) | 5.337